## Bond dissociation enthalpies, calculated (isolated molecules, 298.15 K, machine-learned potential, ±1.8 kJ/mol)

### CN=NCCCl

bond: radicals formed | bond dissociation enthalpy (kJ/mol)
- C-H: CN=NC[CH]Cl + hydrogen atom, [H] | 410
- C-H: [CH2]N=NCCCl + hydrogen atom, [H] | 374
- C-H: CN=N[CH]CCl + hydrogen atom, [H] | 362
- C-Cl: [CH2]CN=NC + chlorine atom, [Cl] | 354
- C-C: [CH2]N=NC + [CH2]Cl | 319
- C-N: methyl radical, [CH3] + [N]=NCCCl | 228
- C-N: CN=[N] + [CH2]CCl | 222

### [SiH3]OCS

- O-Si: [SiH3] + [O]CS | 460
- C-H: [SiH3]O[CH]S + hydrogen atom, [H] | 386
- Si-H: [SiH2]OCS + hydrogen atom, [H] | 383
- C-O: [O][SiH3] + [CH2]S | 371
- S-H: [SiH3]OC[S] + hydrogen atom, [H] | 357
- C-S: [CH2]O[SiH3] + sulfanyl radical, [SH] | 297

### COCSSCC1CC1

- C-H: COCSSCC1[CH]C1 + hydrogen atom, [H] | 454
- C-H: COCSSC[C]1CC1 + hydrogen atom, [H] | 447
- C-H: [CH2]OCSSCC1CC1 + hydrogen atom, [H] | 406
- C-C: [CH2]SSCOC + [CH]1CC1 | 393
- C-H: COCSS[CH]C1CC1 + hydrogen atom, [H] | 388
- C-H: CO[CH]SSCC1CC1 + hydrogen atom, [H] | 387
- C-O: methyl radical, [CH3] + [O]CSSCC1CC1 | 341
- C-O: methoxy radical, C[O] + [CH2]SSCC1CC1 | 339
- S-S: COC[S] + [S]CC1CC1 | 277
- C-S: COCS[S] + [CH2]C1CC1 | 246
- C-S: [CH2]OC + [S]SCC1CC1 | 238

### CP(C)C=CC1CC1

- C-C: [CH]=CP(C)C + [CH]1CC1 | 458
- C-H: CP(C)C=CC1[CH]C1 + hydrogen atom, [H] | 457
- C-H: CP(C)C=[C]C1CC1 + hydrogen atom, [H] | 443
- C-H: CP(C)[C]=CC1CC1 + hydrogen atom, [H] | 426
- C-H: [CH2]P(C)C=CC1CC1 + hydrogen atom, [H] | 411
- C-H: CP(C)C=C[C]1CC1 + hydrogen atom, [H] | 396
- C-P: C[P]C + [CH]=CC1CC1 | 355
- C-P: methyl radical, [CH3] + C[P]C=CC1CC1 | 289